Geometry, calculated (gas phase, Å, at the energy minimum):

C[C@H]1N[C@H](P(C)C)OC[C@H]1S(=O)(=O)[C@H]1CCSCOC1, C12H24NO4PS2:

Rotational constants (GHz): 0.407, 0.163, 0.136

44
C[C@H]1N[C@H](P(C)C)OC[C@H]1S(=O)(=O)[C@H]1CCSCOC1 C12H24NO4PS2
H 3.1882 0.9718 2.8196
H -0.8214 -1.5611 -2.4828
H -3.8922 -1.5804 -3.0509
H 0.9031 3.7869 1.9587
C 1.3065 -0.1742 3.8150
H 2.2529 -0.0635 4.3501
S 0.1523 1.0933 4.3722
H -0.1239 2.3780 1.9267
C 2.5207 0.7209 1.9906
H -2.2553 -5.1147 -1.7680
H -2.6495 -2.6017 -3.8019
O 1.5425 -0.2036 2.4289
H 0.4475 3.3971 4.2233
O 0.8580 3.1080 -0.6562
H 0.8465 -1.1213 4.0865
S 1.4403 1.8423 -0.2996
C -3.3946 -2.5468 -3.0064
H -0.9466 -4.4064 -0.8138
C -0.3598 1.1235 -2.8132
H 1.3973 -1.0831 0.2527
O 2.5722 1.3455 -1.0354
H -2.4558 -0.1293 -0.5555
H 0.2438 0.2834 -3.1513
H -1.1940 1.2419 -3.5020
H -1.0099 -4.1345 -2.5672
O -0.3530 -1.7448 -0.4899
C 0.8636 2.7316 2.2245
H 2.0069 2.6091 4.0917
H 3.1201 0.2308 1.2230
H 0.2580 2.0172 -2.8495
C -1.3166 -1.4772 -1.5071
C 0.1508 0.5990 -0.3379
C -0.9172 0.9164 -1.4114
H -4.1386 -3.3267 -3.1651
H 2.8060 2.6825 1.2761
C 0.9742 2.5756 3.7402
H -0.3249 0.6335 0.6456
P -2.6433 -2.7636 -1.3461
C 0.7120 -0.8100 -0.5430
C 1.9504 2.0127 1.4161
H 1.2335 -0.8731 -1.5014
N -1.9066 -0.1688 -1.4077
C -1.6087 -4.2443 -1.6615
H -1.4354 1.8278 -1.1167

C[C@H]1N[C@@H](P(C)C)OC[C@H]1S(=O)(=O)[C@H]1CCSCOC1, C12H24NO4PS2:

Rotational constants (GHz): 0.318, 0.253, 0.182

44
C[C@H]1N[C@@H](P(C)C)OC[C@H]1S(=O)(=O)[C@H]1CCSCOC1 C12H24NO4PS2
O -0.3128 1.6681 0.9711
C -2.5373 0.1172 0.1076
C 0.8012 -1.5236 -2.6570
O -0.3780 1.6978 -2.8725
H -1.9370 -0.9843 1.7248
N -1.5428 -0.2941 1.0963
H 1.4013 -1.0377 -3.4236
H 1.9400 0.7749 2.0310
H 1.0142 1.7996 4.8409
C 0.4270 -0.4868 -1.5972
H -0.0020 -0.9703 -0.7180
H -3.7162 -1.6573 0.2392
H -0.5412 2.8327 -0.6740
H -0.6149 2.3553 4.4692
H -0.1053 -1.8931 -3.1310
H 1.5907 1.3299 -1.7573
H 2.4076 -2.9897 -2.7414
H 4.2845 -1.5344 -1.1948
H -2.4281 -1.7583 -0.9694
O -1.8092 -0.3186 -2.9854
C 1.5856 -2.7241 -2.0787
S -0.9224 0.5279 -2.2345
C 1.5315 -0.0967 2.5409
H -2.6820 1.6338 -1.4087
C -1.8879 1.1398 -0.8389
C -1.0535 0.8429 1.8478
H 0.9362 -3.5951 -1.9985
C 0.2881 1.9251 4.0384
C 3.3803 -1.1572 -0.7233
C -3.1746 -1.1033 -0.5285
H -1.9181 2.8461 0.4485
H 0.6943 2.6044 3.2897
H -3.8731 -0.8187 -1.3114
P -0.0808 0.2783 3.3213
H -3.3367 0.6948 0.6031
H -1.8909 1.4508 2.2452
H 3.6213 -0.7405 0.2596
H 1.6248 0.6009 -0.1409
O 2.8743 -0.1885 -1.5964
H 2.2257 -0.4190 3.3165
H 1.4060 -0.9140 1.8308
C -1.1596 2.2142 -0.0292
S 2.2304 -2.5222 -0.4026
C 1.6395 0.3929 -1.2088

O=CN1CC[C@H]2CCC[C@](Br)(NO)O[C@H]21, C9H15BrN2O3:

Rotational constants (GHz): 0.647, 0.401, 0.309

30
O=CN1CC[C@H]2CCC[C@](Br)(NO)O[C@H]21 C9H15BrN2O3
C 0.5834 -0.2432 -2.1309
C 2.2555 0.5828 -0.4063
H -3.2971 -1.2398 -0.4719
C -0.5738 -0.6640 -1.2263
H 2.1598 1.1472 -2.4700
H 2.5243 -0.4779 -0.4160
N -1.6774 -0.7749 0.7968
O 0.0780 0.6908 0.6964
H -0.8191 -1.7059 -1.4576
H 2.9100 0.1355 2.0506
H 0.1661 -0.0084 -3.1127
H 0.5505 -0.2876 3.1735
C -2.7026 -0.3741 -0.1768
N 1.9159 0.0056 1.9105
O 1.3163 0.3108 3.1501
C -1.9087 -1.0194 2.1000
O -1.0429 -1.2203 2.9369
H 0.8721 1.8234 -1.4960
H -2.3637 -0.0006 -2.3044
H -1.6529 1.2063 -1.2197
C 1.4512 0.8472 0.8632
H 0.3277 -1.3644 0.6903
C -0.3443 -0.6116 0.2826
Br 1.6025 2.7880 1.2910
C 1.4597 0.9205 -1.6658
C -1.8670 0.1458 -1.3480
H 1.2368 -1.1067 -2.2786
H -2.9771 -1.0412 2.3535
H -3.3630 0.3815 0.2431
H 3.1795 1.1545 -0.3576

O=CN1CC[C@H]2CCC[C@@](Br)(NO)O[C@H]21, C9H15BrN2O3:

Rotational constants (GHz): 0.625, 0.373, 0.278

30
O=CN1CC[C@H]2CCC[C@@](Br)(NO)O[C@H]21 C9H15BrN2O3
H -0.6183 1.2635 3.1062
H -0.3274 -2.9579 0.6464
H 1.0445 -2.5942 -0.3706
C 1.4547 2.3648 1.6986
H 0.9663 -0.9783 -2.0934
C 0.8057 0.3500 0.4575
O 1.4438 3.0637 2.6889
H -1.8028 2.0216 -1.6440
C 0.1345 -2.1644 0.0553
C -0.4619 -0.7137 2.1342
C 0.5312 -1.0470 1.0170
Br 1.1248 1.8100 -2.5548
C -0.7817 -1.7925 -1.1067
H 1.6941 0.4504 -0.1658
C -0.3875 0.6131 -1.6136
C 0.1282 0.5557 2.7528
C -0.1075 -0.8029 -2.0615
H -1.0166 -2.7031 -1.6575
N 0.8907 1.1307 1.6426
H -1.4457 -0.5139 1.7096
H 0.8016 0.3336 3.5806
H -0.4859 -0.8924 -3.0769
H -1.7307 -1.3825 -0.7588
O -1.7602 1.1585 -3.4296
H -0.9839 1.6612 -3.7362
H 1.4696 -1.3404 1.4978
H -0.5539 -1.5222 2.8556
H 1.9319 2.6598 0.7526
O -0.3247 0.8658 -0.2877
N -1.6330 1.1028 -2.0389

N#CC[C@H](F)CCC(=O)O, C6H8FNO2:

Rotational constants (GHz): 3.179, 0.599, 0.596

18
N#CC[C@H](F)CCC(=O)O C6H8FNO2
F -0.9458 -1.1596 1.2970
H 1.5752 0.8465 1.9767
H -2.3964 1.9647 -2.7319
C 0.9798 -0.0580 2.1002
C -0.5715 -0.3099 -1.4595
C 1.8736 -1.2157 2.0783
N 2.5828 -2.1270 2.0355
H -0.6576 0.8069 1.0443
O -2.0907 1.0535 -2.6400
C -1.1382 1.0632 -1.6901
H 1.2342 0.4473 -0.5725
C 0.4946 -0.3304 -0.3779
H -0.1675 -0.6566 -2.4108
O -0.8008 2.0691 -1.1188
H 0.4888 -0.0074 3.0704
H 1.0087 -1.2918 -0.3900
H -1.3944 -0.9823 -1.2160
C -0.0750 -0.1123 1.0053

C/C=C/C=C/C(=O)OC, C7H10O2:

Rotational constants (GHz): 8.327, 0.515, 0.488

19
C/C=C/C=C/C(=O)OC C7H10O2
H 1.5829 -3.9654 -0.8326
H 0.6330 -4.7731 0.4204
C -0.0909 -2.8355 -0.1227
C -0.2077 -0.3978 0.0635
H -0.6678 4.3606 1.4491
H -1.2198 -0.4642 0.4480
H 0.0079 -4.6717 -1.2137
H -1.1036 -2.8847 0.2643
H 1.4855 -1.5537 -0.6567
H 1.3346 0.9673 -0.4544
C -0.4015 4.3523 0.3954
C 0.3326 0.8219 -0.0758
C 0.4743 -1.6291 -0.2707
H -1.3062 4.4520 -0.1985
H 0.2964 5.1500 0.1693
C 0.5746 -4.1279 -0.4569
C -0.4392 2.0229 0.2854
O 0.2801 3.1396 0.0648
O -1.5653 2.0367 0.7216